## Computed reaction enthalpies from bond strengths (gas phase, 298.15 K, bond dissociation enthalpies in kcal/mol, machine-learned potential, ±0.5 kcal/mol)

NNc1n[nH]nc1N + [H][H] → N + NNc1cn[nH]n1; broken N-C in NNc1n[nH]nc1N 111.4, H-H in [H][H] 104.1; formed N-H in N 107.2, C-H in NNc1cn[nH]n1 120.2; ΔH 215.5 - 227.4 = -11.9 kcal/mol